Vibrations (computed, isolated molecules, harmonic)

O=C(O)[C@@H](NCCO)C1CCC1, C8H15NO3

Frequencies (harmonic, cm-1): 44, 50, 65, 81, 125, 130, 152, 204, 252, 277, 308, 362, 449, 465, 502, 568, 599, 654, 677, 749, 786, 795, 833, 873, 912, 917, 938, 940, 967, 992, 1036, 1068, 1103, 1138, 1144, 1154, 1164, 1197, 1206, 1244, 1252, 1262, 1264, 1272, 1278, 1291, 1310, 1333, 1360, 1377, 1398, 1422, 1449, 1490, 1495, 1504, 1508, 1524, 1528, 1807, 2990, 2999, 3062, 3066, 3070, 3072, 3075, 3076, 3104, 3120, 3126, 3139, 3492, 3756, 3772
Zero-point energy: 147.5 kcal/mol
Entropy at 298.15 K (vibrations below 60 cm^-1 counted as 60): 471.5 J/(mol K)
Rotational constants (GHz): 1.338, 0.560, 0.454

O=C1NC(=O)[C@@H](c2ccncc2)[C@@H]1S, C9H8N2O2S

Frequencies (harmonic, cm-1): 11, 22, 76, 127, 138, 163, 236, 256, 275, 287, 380, 417, 472, 516, 586, 611, 634, 660, 674, 680, 734, 754, 815, 832, 880, 885, 900, 928, 978, 983, 1005, 1010, 1095, 1104, 1113, 1196, 1198, 1211, 1246, 1258, 1268, 1294, 1336, 1359, 1378, 1379, 1447, 1534, 1610, 1648, 1807, 1849, 2698, 3045, 3076, 3174, 3176, 3191, 3200, 3617
Zero-point energy: 100.7 kcal/mol
Entropy at 298.15 K (vibrations below 60 cm^-1 counted as 60): 459.1 J/(mol K)
Rotational constants (GHz): 1.015, 0.444, 0.352

CC[C@@]12CCCC[C@@H]1CS[C@H](NC1CCC1)C2, C15H27NS

Frequencies (harmonic, cm-1): 33, 40, 64, 80, 118, 123, 139, 169, 186, 220, 248, 276, 289, 300, 330, 346, 360, 408, 412, 427, 450, 459, 480, 528, 550, 617, 671, 686, 735, 747, 766, 779, 786, 815, 842, 862, 878, 882, 900, 929, 937, 947, 956, 967, 978, 993, 996, 1052, 1056, 1064, 1068, 1074, 1081, 1090, 1106, 1125, 1144, 1148, 1176, 1181, 1193, 1199, 1222, 1226, 1246, 1255, 1260, 1270, 1281, 1284, 1290, 1298, 1300, 1314, 1325, 1331, 1342, 1365, 1375, 1378, 1383, 1389, 1393, 1396, 1399, 1418, 1469, 1476, 1478, 1482, 1485, 1488, 1496, 1500, 1502, 1509, 1510, 1514, 1517, 2976, 2980, 3004, 3014, 3023, 3025, 3030, 3031, 3040, 3050, 3054, 3061, 3065, 3068, 3070, 3073, 3075, 3079, 3084, 3084, 3101, 3109, 3117, 3121, 3122, 3147, 3501
Zero-point energy: 252.7 kcal/mol
Entropy at 298.15 K (vibrations below 60 cm^-1 counted as 60): 545.2 J/(mol K)
Rotational constants (GHz): 0.709, 0.260, 0.238

CC[C@@]12CCCC[C@H]1CS[C@@H](NC1CCC1)C2, C15H27NS

Frequencies (harmonic, cm-1): 36, 40, 65, 88, 124, 136, 152, 177, 193, 204, 234, 258, 285, 294, 304, 333, 351, 380, 407, 442, 449, 482, 490, 520, 556, 606, 622, 694, 699, 735, 766, 790, 793, 810, 817, 862, 875, 896, 912, 926, 933, 944, 946, 960, 982, 990, 1007, 1032, 1044, 1060, 1062, 1072, 1093, 1110, 1113, 1127, 1154, 1164, 1178, 1186, 1195, 1201, 1212, 1233, 1244, 1246, 1249, 1254, 1273, 1285, 1290, 1299, 1302, 1312, 1334, 1340, 1352, 1369, 1373, 1375, 1384, 1390, 1391, 1397, 1415, 1425, 1479, 1480, 1486, 1489, 1491, 1492, 1499, 1506, 1508, 1512, 1514, 1521, 1523, 3001, 3009, 3019, 3024, 3029, 3032, 3038, 3040, 3045, 3050, 3053, 3064, 3067, 3070, 3070, 3074, 3077, 3081, 3083, 3093, 3098, 3111, 3115, 3119, 3124, 3136, 3524
Zero-point energy: 252.8 kcal/mol
Entropy at 298.15 K (vibrations below 60 cm^-1 counted as 60): 544.8 J/(mol K)
Rotational constants (GHz): 0.875, 0.237, 0.218

CC[C@@]12CCCC[C@H]1CS[C@H](NC1CCC1)C2, C15H27NS

Frequencies (harmonic, cm-1): 33, 36, 60, 72, 92, 125, 163, 170, 205, 223, 241, 267, 280, 291, 324, 348, 354, 378, 408, 451, 455, 475, 498, 529, 549, 597, 632, 651, 704, 763, 768, 787, 792, 804, 812, 861, 870, 875, 915, 928, 935, 956, 961, 970, 986, 989, 1012, 1036, 1042, 1066, 1075, 1095, 1102, 1113, 1124, 1138, 1150, 1166, 1176, 1186, 1197, 1204, 1204, 1232, 1246, 1248, 1254, 1266, 1273, 1277, 1284, 1298, 1304, 1316, 1322, 1334, 1346, 1372, 1374, 1383, 1385, 1392, 1395, 1399, 1408, 1417, 1476, 1480, 1480, 1486, 1490, 1492, 1494, 1498, 1507, 1512, 1517, 1518, 1522, 2994, 2995, 3010, 3017, 3019, 3025, 3031, 3041, 3044, 3053, 3058, 3060, 3064, 3065, 3070, 3073, 3074, 3074, 3080, 3089, 3096, 3113, 3118, 3120, 3124, 3138, 3494
Zero-point energy: 252.8 kcal/mol
Entropy at 298.15 K (vibrations below 60 cm^-1 counted as 60): 547.8 J/(mol K)
Rotational constants (GHz): 0.916, 0.225, 0.204

COC(=O)c1cn(C[C@@H](O)[C@@H](C)N2CCN(C(C)C)C2)cn1, C15H26N4O3

Frequencies (harmonic, cm-1): 10, 16, 24, 43, 54, 68, 93, 109, 118, 143, 155, 159, 170, 181, 194, 205, 228, 246, 257, 272, 281, 292, 332, 339, 356, 381, 388, 425, 451, 464, 508, 515, 534, 579, 605, 623, 636, 670, 674, 741, 771, 816, 818, 820, 858, 863, 892, 908, 923, 933, 947, 959, 969, 984, 1009, 1021, 1038, 1065, 1067, 1083, 1103, 1119, 1127, 1134, 1151, 1157, 1174, 1185, 1192, 1198, 1218, 1220, 1226, 1234, 1252, 1257, 1272, 1275, 1279, 1297, 1338, 1348, 1361, 1364, 1373, 1380, 1388, 1392, 1398, 1410, 1414, 1419, 1421, 1431, 1433, 1465, 1479, 1485, 1492, 1496, 1500, 1500, 1507, 1508, 1509, 1514, 1523, 1528, 1537, 1548, 1593, 1763, 2907, 2919, 2940, 2969, 3028, 3039, 3041, 3042, 3045, 3062, 3064, 3076, 3081, 3116, 3117, 3118, 3121, 3122, 3125, 3128, 3132, 3142, 3177, 3275, 3280, 3652
Zero-point energy: 261.4 kcal/mol
Entropy at 298.15 K (vibrations below 60 cm^-1 counted as 60): 662.0 J/(mol K)
Rotational constants (GHz): 0.430, 0.128, 0.108